**Heats of reaction, computed (isolated molecules, 298.15 K, machine-learned potential, ±0.6 kcal/mol)**

{"reaction": "CC(=O)NCC=CCC=O + hydrogen chloride (Cl) ⇌ CC(=O)NCCC(Cl)CC=O", "type": "addition of hydrogen chloride to the C=C bond", "heat_of_reaction_kcal_per_mol": -16.0, "gibbs_energy_of_reaction_kcal_per_mol": -4.5}